Calculated positions (bohr), relaxed molecules. Atoms in no particular order

Positions:
H1 3.825 -1.275 6.213
O2 -4.894 4.429 -1.564
H3 -3.499 -1.423 -1.228
H4 2.493 2.154 3.238
C5 2.934 -4.194 3.565
H6 -4.858 -0.557 -4.110
O7 3.489 -8.391 4.582
H8 1.927 -6.813 0.666
O9 -7.043 1.236 0.190
C10 1.086 6.002 -2.608
H11 -0.945 6.288 -2.789
H12 -0.340 -0.363 -4.749
H13 -1.465 2.748 -4.698
C14 0.689 1.699 -1.438
H15 1.900 5.758 -4.489
H16 -7.954 2.662 0.874
C17 -1.159 1.087 -3.532
C18 -3.702 0.140 -2.549
C19 1.441 -0.397 0.294
H20 1.922 7.680 -1.772
C21 1.276 -2.931 -0.426
O22 4.574 -5.581 7.354
N23 1.692 3.847 -1.011
C24 -5.208 2.193 -1.287
N25 3.726 -6.209 5.300
C26 2.366 0.190 2.701
C27 3.117 -1.697 4.349
C28 2.029 -4.849 1.200
H29 0.584 -3.440 -2.278

SMILES: C/N=C(\CCC(=O)O)c1ccc([N+](=O)[O-])cc1

Positions:
C1 0.452 -3.614 -1.111
H2 -2.063 -3.297 2.233
H3 -1.299 -0.125 -2.614
C4 -0.559 -0.970 -0.903
N5 0.025 5.073 -0.440
H6 -3.737 -3.715 -0.745
H7 0.409 -4.523 -2.936
H8 2.054 -4.103 0.057
C9 0.718 0.852 0.863
H10 3.907 1.116 -1.563
H11 -2.878 2.919 1.263
C12 -2.025 -3.133 0.198
C13 -0.852 3.196 1.446
N14 2.074 4.365 -1.353
H15 -0.438 3.967 3.312
H16 1.304 -0.126 2.578
N17 2.901 2.114 -0.285

SMILES: C1CC1[C@@H]1CN=NN1

Positions:
H1 1.822 -3.815 -3.923
C2 -1.929 5.025 2.084
H3 4.107 2.633 1.473
C4 -0.010 2.889 1.811
H5 -3.091 -1.528 1.685
H6 -2.526 -4.449 -4.936
H7 0.014 1.815 3.579
O8 0.286 -4.117 2.933
H9 -1.327 6.338 3.550
H10 2.694 4.990 -0.431
H11 -4.731 1.151 0.587
C12 -2.037 -3.108 -3.468
C13 0.397 -2.750 -2.914
C14 1.276 -0.908 -0.967
H15 5.571 -5.535 2.060
C16 4.600 -4.589 0.517
C17 -4.147 -1.692 -2.233
H18 -2.085 6.081 0.316
S19 2.351 -2.490 1.957
C20 -0.752 1.087 -0.345
H21 5.946 -3.519 -0.614
H22 3.005 5.440 2.853
H23 3.001 0.029 -1.611
H24 3.584 -5.966 -0.622
H25 -4.962 -0.397 -3.627
C26 -3.288 -0.232 0.098
H27 -0.920 2.240 -2.064
H28 -3.802 4.348 2.590
H29 -5.656 -3.005 -1.732
C30 2.606 4.038 1.400

SMILES: CC(C)[C@@H]1CCC=C[C@@H]1[S@](C)=O

Positions:
H1 1.887 -5.233 -1.359
H2 -2.317 -0.067 5.338
O3 -2.885 -3.147 -6.397
H4 3.479 3.257 -0.728
C5 -0.276 -0.362 5.356
C6 1.029 1.605 3.708
H7 0.107 -0.577 -3.645
C8 -0.133 -5.986 -4.581
C9 0.499 4.260 4.688
C10 0.522 -4.476 -2.680
H11 1.121 6.140 -3.469
H12 -1.884 4.802 -2.304
H13 0.587 -7.864 -4.881
H14 -2.415 -1.813 -1.880
H15 1.032 4.406 6.670
C16 -0.359 -1.862 -2.098
H17 1.526 5.693 3.632
H18 -1.865 1.571 0.857
H19 0.367 -0.207 7.305
C20 0.200 1.347 0.961
H21 0.105 -2.268 4.692
C22 1.428 3.244 -0.747
O23 -2.385 -6.830 -8.144
H24 3.069 1.267 3.751
C25 0.160 4.810 -2.255
N26 -1.934 -5.257 -6.508
O27 0.851 -1.148 0.173
H28 -1.514 4.693 4.544

SMILES: C=C[C@@H](OC/C=C\[N+](=O)[O-])C(C)C

Positions:
H1 -5.686 1.866 0.108
H2 -1.834 -1.971 0.865
H3 0.934 1.256 -4.531
C4 2.181 -1.958 0.668
H5 -4.395 3.685 2.582
O6 5.739 0.406 0.438
H7 -1.564 3.407 -4.963
C8 -0.968 1.745 -3.901
H9 0.599 6.733 -0.468
C10 2.354 -4.628 1.784
C11 -4.307 3.332 0.553
C12 1.220 4.956 0.375
H13 -2.223 0.189 -4.408
C14 0.491 -6.315 0.651
H15 -2.421 -8.876 -1.168
H16 3.117 4.557 -0.322
Si17 -1.055 2.381 -0.430
H18 -4.891 5.059 -0.408
H19 2.552 -2.011 -1.362
H20 1.345 5.236 2.414
H21 4.245 -5.392 1.473
H22 -0.381 -0.325 3.342
H23 2.060 -4.522 3.822
C24 -1.063 -7.663 -0.326
C25 -0.305 -0.647 1.300
N26 4.248 -0.504 1.906

SMILES: C#CC[C@@H](C[Si](C)(C)C)N=O

Positions:
C1 1.981 1.201 -1.252
H2 -3.627 -3.820 5.532
H3 -4.749 -6.392 2.052
H4 -1.171 -2.428 -1.744
N5 -2.514 -3.153 1.838
H6 0.702 0.900 2.648
H7 -0.732 -2.189 5.211
C8 4.986 4.229 -2.326
H9 -4.143 -5.272 -1.036
C10 3.443 5.602 -4.302
O11 4.385 6.508 -6.163
C12 -4.558 -4.703 0.892
H13 6.145 2.808 -3.258
H14 -3.616 -0.576 4.678
H15 6.194 5.586 -1.364
C16 -2.634 -2.382 4.454
C17 -1.072 -1.826 0.211
O18 1.993 0.565 -3.455
O19 3.444 3.141 -0.412
C20 0.497 0.116 0.780
H21 1.405 5.775 -3.893
H22 -6.360 -3.689 0.908

SMILES: CN(C)/C=C/C(=O)OCC=O